**Bond lengths and angles (calculated, isolated molecules, atoms numbered as in the SMILES, hydrogens last)**

O=[N+]([O-])/C=C/[C@@H](O)F

{"bond": "O1=N2", "length_angstrom": 1.224}
{"bond": "N2-O3", "length_angstrom": 1.221}
{"bond": "N2-C4", "length_angstrom": 1.458}
{"bond": "C4=C5", "length_angstrom": 1.324}
{"bond": "C5-C6", "length_angstrom": 1.493}
{"bond": "C6-O7", "length_angstrom": 1.374}
{"bond": "C6-F8", "length_angstrom": 1.385}

{"angle": "O1-N2-O3", "value_degrees": 125.4}
{"angle": "O1-N2-C4", "value_degrees": 115.6}
{"angle": "O3-N2-C4", "value_degrees": 119.0}
{"angle": "N2-C4-C5", "value_degrees": 120.1}
{"angle": "C4-C5-C6", "value_degrees": 122.2}
{"angle": "C5-C6-O7", "value_degrees": 110.1}
{"angle": "C5-C6-F8", "value_degrees": 107.8}
{"angle": "O7-C6-F8", "value_degrees": 110.1}

O=[N+]([O-])/C=C/[C@@H](O)[N+](=O)[O-]

{"bond": "O1=N2", "length_angstrom": 1.221}
{"bond": "N2-O3", "length_angstrom": 1.223}
{"bond": "N2-C4", "length_angstrom": 1.458}
{"bond": "C4=C5", "length_angstrom": 1.324}
{"bond": "C5-C6", "length_angstrom": 1.499}
{"bond": "C6-O7", "length_angstrom": 1.373}
{"bond": "C6-N8", "length_angstrom": 1.533}
{"bond": "N8=O9", "length_angstrom": 1.220}
{"bond": "N8-O10", "length_angstrom": 1.212}

{"angle": "O1-N2-O3", "value_degrees": 125.6}
{"angle": "O1-N2-C4", "value_degrees": 118.9}
{"angle": "O3-N2-C4", "value_degrees": 115.5}
{"angle": "N2-C4-C5", "value_degrees": 120.1}
{"angle": "C4-C5-C6", "value_degrees": 120.7}
{"angle": "C5-C6-O7", "value_degrees": 114.8}
{"angle": "C5-C6-N8", "value_degrees": 106.6}
{"angle": "O7-C6-N8", "value_degrees": 109.6}
{"angle": "C6-N8-O9", "value_degrees": 116.6}
{"angle": "C6-N8-O10", "value_degrees": 116.6}
{"angle": "O9-N8-O10", "value_degrees": 126.7}

O=[N+]([O-])/C=C\[C@@H](O)[N+](=O)[O-]

{"bond": "O1=N2", "length_angstrom": 1.224}
{"bond": "N2-O3", "length_angstrom": 1.222}
{"bond": "N2-C4", "length_angstrom": 1.454}
{"bond": "C4=C5", "length_angstrom": 1.328}
{"bond": "C5-C6", "length_angstrom": 1.490}
{"bond": "C6-O7", "length_angstrom": 1.379}
{"bond": "C6-N8", "length_angstrom": 1.546}
{"bond": "N8=O9", "length_angstrom": 1.212}
{"bond": "N8-O10", "length_angstrom": 1.221}

{"angle": "O1-N2-O3", "value_degrees": 125.2}
{"angle": "O1-N2-C4", "value_degrees": 119.3}
{"angle": "O3-N2-C4", "value_degrees": 115.5}
{"angle": "N2-C4-C5", "value_degrees": 124.6}
{"angle": "C4-C5-C6", "value_degrees": 128.8}
{"angle": "C5-C6-O7", "value_degrees": 108.1}
{"angle": "C5-C6-N8", "value_degrees": 110.6}
{"angle": "O7-C6-N8", "value_degrees": 108.3}
{"angle": "C6-N8-O9", "value_degrees": 119.5}
{"angle": "C6-N8-O10", "value_degrees": 114.0}
{"angle": "O9-N8-O10", "value_degrees": 126.4}

O=[N+]([O-])/C=C/[C@@H](O)c1cccs1

{"bond": "O1=N2", "length_angstrom": 1.222}
{"bond": "N2-O3", "length_angstrom": 1.225}
{"bond": "N2-C4", "length_angstrom": 1.456}
{"bond": "C4=C5", "length_angstrom": 1.326}
{"bond": "C5-C6", "length_angstrom": 1.495}
{"bond": "C6-O7", "length_angstrom": 1.418}
{"bond": "C6-C8", "length_angstrom": 1.500}
{"bond": "C8:C9", "length_angstrom": 1.369}
{"bond": "C9:C10", "length_angstrom": 1.421}
{"bond": "C10:C11", "length_angstrom": 1.366}
{"bond": "C11:S12", "length_angstrom": 1.710}
{"bond": "S12:C8", "length_angstrom": 1.721}

{"angle": "O1-N2-O3", "value_degrees": 125.1}
{"angle": "O1-N2-C4", "value_degrees": 119.2}
{"angle": "O3-N2-C4", "value_degrees": 115.7}
{"angle": "N2-C4-C5", "value_degrees": 120.0}
{"angle": "C4-C5-C6", "value_degrees": 122.9}
{"angle": "C5-C6-O7", "value_degrees": 108.3}
{"angle": "C5-C6-C8", "value_degrees": 111.3}
{"angle": "O7-C6-C8", "value_degrees": 112.4}
{"angle": "C6-C8-C9", "value_degrees": 127.1}
{"angle": "C6-C8-S12", "value_degrees": 121.6}
{"angle": "C9-C8-S12", "value_degrees": 111.2}
{"angle": "C8-C9-C10", "value_degrees": 112.8}
{"angle": "C9-C10-C11", "value_degrees": 112.1}
{"angle": "C10-C11-S12", "value_degrees": 112.1}